## Isomers (computed, isolated molecules, 298.15 K)

### C9H20N2OSi (±2 kJ/mol)

isomer: ΔH relative to the lowest isomer listed (kJ/mol)
C[Si](C)(C)[C@H]1NC[C@H]2NCC[C@H]2O1: 126.6
C[Si](C)(C)[C@H]1C[C@@H](C=O)C[C@H]1NN: 179.1
CC(=O)N[C@H]1CNC[C@@H]1[Si](C)(C)C: 32.2
C[Si](C)(C)[C@]1(N)CCC[C@H]1C(N)=O: 0.0

### C11H18BN5O5S2 (±1.4 kJ/mol)

O=C([C@H]1[C@H](SCB(O)O)CCN[C@H]1CO)N(/C=N\O)c1nncs1: 0.0
O=C([C@H]1[C@H](CO)NCC[C@@H]1SCB(O)O)N(/C=N\O)c1nncs1: 6.6
O=C([C@H]1[C@H](SCB(O)O)CCN[C@H]1CO)N(/C=N/O)c1nncs1: 20.1
O=C([C@H]1[C@@H](CO)NCC[C@H]1SCB(O)O)N(/C=N/O)c1nncs1: 4.8

### C7H10ClN (±0.8 kJ/mol)

C#CC/C=C/N(C)CCl: 0.0
C#CC/C=C\N(C)CCl: 16.8

### C15H25N3O (±1.2 kJ/mol)

Cn1ccc(C(=O)N[C@H]2CCCC[C@@H](CN)CC2)c1: 1.1
Cn1ccc(C(=O)N[C@H]2CCCC[C@H](CN)CC2)c1: 0.0

### C7H11NO2S (±2 kJ/mol)

C=CC[C@H]1NC(=O)[C@@H]1[S@@](C)=O: 0.0
C[S@](=O)[C@@H]1C(=O)N[C@H]1C1CC1: 24.7

### C10H13NO (±2 kJ/mol)

CCC(=O)Nc1cccc(C)c1: 0.0
CNC(=O)CCc1ccccc1: 14.6
CC(C)(C)c1ccc(C=O)cn1: 69.2
NCOc1cccc(C2CC2)c1: 174.0
CC#C[C@H]1C[C@@H]1/C=C\NC(C)=O: 288.9